**Calculated enthalpies of isomers (isolated molecules, 298.15 K)**

C4H7NO2S (±0.18 kcal/mol):

isomer                   enthalpy above the lowest of these (kcal/mol)
N[C@@H]1COC(=O)[C@@H]1S  0.0
N[C@@H]1COC(=O)[C@H]1S   0.0

C11H21N (±0.2 kcal/mol):

isomer                        enthalpy above the lowest of these (kcal/mol)
CC(C)N1CCC[C@@H]2CCC[C@@H]21  0.0
CC(C)N1CCC[C@@H]2CCC[C@H]21   5.0

C14H16F2 (±0.7 kcal/mol):

isomer                              enthalpy above the lowest of these (kcal/mol)
Cc1ccc([C@@H]2C=CCC[C@H]2C(F)F)cc1  0.0
FC(F)[C@@H]1CCC=C[C@H]1Cc1ccccc1    3.1
FC(F)[C@@H]1C=CCC[C@H]1Cc1ccccc1    3.1
C=C[C@H](C[C@H](C=C)C(F)F)c1ccccc1  24.4

C8H14FNOS (±0.5 kcal/mol):

isomer                           enthalpy above the lowest of these (kcal/mol)
CC(=O)N[C@@H]1CC[C@@H](F)CSC1    0.0
C=C[C@@H]1CC[C@@H](F)SC[C@H]1NO  65.2

C15H27N3O2SSi (±0.3 kcal/mol):

isomer                                                   enthalpy above the lowest of these (kcal/mol)
C=C[C@@H](N(C)C)[Si@@](C)(COC)[C@@]1(C)c2nsnc2C[C@H]1OC  0.0
C=C[C@@H](N(C)C)[Si@@](C)(COC)[C@]1(C)c2nsnc2C[C@@H]1OC  0.9
C=C[C@@H](N(C)C)[Si@](C)(COC)[C@@]1(C)c2nsnc2C[C@@H]1OC  1.1
C=C[C@@H](N(C)C)[Si@@](C)(COC)[C@]1(C)c2nsnc2C[C@H]1OC   2.1

C9H8O3S (±0.6 kcal/mol):

isomer                    enthalpy above the lowest of these (kcal/mol)
O=C(O)c1cccc(C(=O)CS)c1   0.0
O=C(O)CC(=O)c1cccc(S)c1   1.8
CSC(=O)C(=O)Oc1ccccc1     16.1
O=CCOC(=O)c1cccc(S)c1     17.4
CC(=O)CC(=O)C(=O)c1cccs1  24.8
COc1ccc(C(=O)C(=O)S)cc1   26.2

C3H6F2O2 (±0.3 kcal/mol):

isomer                 enthalpy above the lowest of these (kcal/mol)
CC(O)(O)C(F)F          0.0
OC(O)CC(F)F            1.8
O[C@@H](F)[C@@H](O)CF  9.6
OCOCC(F)F              17.5
COOCC(F)F              77.2

C7H11NO3 (±0.2 kcal/mol):

isomer                enthalpy above the lowest of these (kcal/mol)
CC(C)CC(=O)O/N=C/C=O  0.0
CC(C)CC(=O)O/N=C\C=O  3.4